# Electron affinities of radicals (calculated, isolated molecules, 298.15 K, machine-learned potential, ±3 kJ/mol)

radical: anion; electron affinity (kJ/mol)
O=C([N]C1CCCNC1)NC1CCCc2scnc21: O=C([N-]C1CCCNC1)NC1CCCc2scnc21; 253
O=C(NC1CCC[N]C1)NC1CCCc2scnc21: O=C(NC1CCC[N-]C1)NC1CCCc2scnc21; 126
O=C([N]C1CCCc2scnc21)NC1CCCNC1: O=C([N-]C1CCCc2scnc21)NC1CCCNC1; 257
O=C([N]C1CCCOC1)C1CCCCO1: O=C([N-]C1CCCOC1)C1CCCCO1; 279
O=C(NC1CCCOC1)[C]1CCCCO1: O=C(NC1CCCOC1)[C-]1CCCCO1; 117